Relaxed molecules, calculated positions (Å). Atoms in the order of the SMILES, hydrogens last

## COc1ccc(CC(=O)[C@@H](O)Br)cc1

Bonds of each atom but hydrogen, with their lengths:
C1: O2 1.43, H15 1.08, H16 1.09, H17 1.09
O2: C1 1.43, C3 1.35
C3: O2 1.35, C4 1.39, C14 1.39
C4: C3 1.39, C5 1.40, H18 1.08
C5: C4 1.40, C6 1.39, H19 1.08
C6: C5 1.39, C7 1.51, C13 1.40
C7: C6 1.51, C8 1.51, H20 1.09, H21 1.09
C8: C7 1.51, O9 1.21, C10 1.52
O9: C8 1.21
C10: C8 1.52, O11 1.35, Br12 2.01, H22 1.09
O11: C10 1.35, H23 0.97
Br12: C10 2.01
C13: C6 1.40, C14 1.39, H24 1.08
C14: C3 1.39, C13 1.39, H25 1.08

Angles: C1–O2–C3 117°, O2–C3–C4 124°, O2–C3–C14 116°, C4–C3–C14 120°, C3–C4–C5 119°, C4–C5–C6 121°, C5–C6–C7 121°, C5–C6–C13 119°, C7–C6–C13 120°, C6–C7–C8 112°, C7–C8–O9 123°, C7–C8–C10 119°, O9–C8–C10 117°, C8–C10–O11 112°, C8–C10–Br12 104°, O11–C10–Br12 112°, C6–C13–C14 121°, C3–C14–C13 120°

atom,x (Å),y (Å),z (Å)
C1,-4.15,-0.54,-0.72
O2,-3.34,0.62,-0.54
C3,-2.09,0.43,-0.06
C4,-1.56,-0.81,0.27
C5,-0.25,-0.89,0.76
C6,0.53,0.25,0.92
C7,1.96,0.16,1.39
C8,2.93,0.35,0.25
O9,3.88,1.10,0.30
C10,2.73,-0.43,-1.04
O11,3.51,0.03,-2.04
Br12,3.19,-2.32,-0.53
C13,-0.02,1.49,0.58
C14,-1.32,1.58,0.10
H15,-5.09,-0.18,-1.11
H16,-3.69,-1.23,-1.43
H17,-4.31,-1.05,0.23
H18,-2.13,-1.72,0.17
H19,0.16,-1.86,1.01
H20,2.15,-0.82,1.83
H21,2.19,0.92,2.13
H22,1.69,-0.51,-1.36
H23,4.23,0.52,-1.61
H24,0.56,2.39,0.69
H25,-1.75,2.53,-0.17

## O=C(CS)C[N+](=O)[O-]

Bonds of each atom but hydrogen, with their lengths:
O1: C2 1.21
C2: O1 1.21, C3 1.52, C5 1.53
C3: C2 1.52, S4 1.81, H9 1.09, H10 1.08
S4: C3 1.81, H11 1.34
C5: C2 1.53, N6 1.49, H12 1.09, H13 1.08
N6: C5 1.49, O7 1.22, O8 1.22
O7: N6 1.22
O8: N6 1.22

Angles: O1–C2–C3 123°, O1–C2–C5 119°, C3–C2–C5 119°, C2–C3–S4 110°, C2–C5–N6 111°, C5–N6–O7 118°, C5–N6–O8 117°, O7–N6–O8 126°

atom,x (Å),y (Å),z (Å)
O1,1.79,-0.59,-1.34
C2,0.88,-0.21,-0.64
C3,0.58,1.26,-0.42
S4,-0.89,1.73,-1.37
C5,-0.05,-1.25,-0.01
N6,-0.54,-0.79,1.32
O7,-1.62,-0.23,1.36
O8,0.20,-0.98,2.27
H9,0.44,1.50,0.63
H10,1.41,1.83,-0.82
H11,-1.79,1.28,-0.48
H12,0.51,-2.17,0.14
H13,-0.91,-1.39,-0.65

## N#CC[C@@](N)(O)CC(=O)O

Bonds of each atom but hydrogen, with their lengths:
N1: C2 1.16
C2: N1 1.16, C3 1.46
C3: C2 1.46, C4 1.54, H11 1.09, H12 1.08
C4: C3 1.54, N5 1.45, O6 1.42, C7 1.52
N5: C4 1.45, H13 1.01, H14 1.02
O6: C4 1.42, H15 0.96
C7: C4 1.52, C8 1.50, H16 1.08, H17 1.09
C8: C7 1.50, O9 1.22, O10 1.34
O9: C8 1.22
O10: C8 1.34, H18 0.97

Angles: N1–C2–C3 178°, C2–C3–C4 112°, C3–C4–N5 107°, C3–C4–O6 105°, C3–C4–C7 110°, N5–C4–O6 114°, N5–C4–C7 109°, O6–C4–C7 111°, C4–C7–C8 113°, C7–C8–O9 126°, C7–C8–O10 112°, O9–C8–O10 122°

atom,x (Å),y (Å),z (Å)
N1,1.99,2.44,-1.57
C2,1.94,1.57,-0.81
C3,1.86,0.44,0.11
C4,0.41,0.08,0.47
N5,0.47,-1.11,1.29
O6,-0.10,1.22,1.14
C7,-0.39,-0.22,-0.79
C8,-1.83,-0.53,-0.50
O9,-2.39,-0.36,0.57
O10,-2.47,-1.01,-1.57
H11,2.38,0.70,1.03
H12,2.34,-0.42,-0.34
H13,1.00,-0.92,2.13
H14,-0.47,-1.36,1.59
H15,-1.02,1.03,1.34
H16,0.04,-1.05,-1.34
H17,-0.38,0.66,-1.44
H18,-3.39,-1.15,-1.31

## C#C[C@@H](Cl)C[Si](C)(C)C

Bonds of each atom but hydrogen, with their lengths:
C1: C2 1.21, H10 1.06
C2: C1 1.21, C3 1.45
C3: C2 1.45, Cl4 1.81, C5 1.52, H11 1.08
Cl4: C3 1.81
C5: C3 1.52, Si6 1.89, H12 1.10, H13 1.09
Si6: C5 1.89, C7 1.87, C8 1.87, C9 1.87
C7: Si6 1.87, H14 1.09, H15 1.09, H16 1.09
C8: Si6 1.87, H17 1.09, H18 1.09, H19 1.09
C9: Si6 1.87, H20 1.09, H21 1.09, H22 1.09

Angles: C1–C2–C3 179°, C2–C3–Cl4 109°, C2–C3–C5 114°, Cl4–C3–C5 110°, C3–C5–Si6 115°, C5–Si6–C7 112°, C5–Si6–C8 107°, C5–Si6–C9 109°, C7–Si6–C8 109°, C7–Si6–C9 110°, C8–Si6–C9 110°

atom,x (Å),y (Å),z (Å)
C1,-0.24,-2.19,2.44
C2,-0.96,-1.46,1.80
C3,-1.80,-0.58,1.01
Cl4,-3.29,-0.19,1.97
C5,-1.10,0.70,0.57
Si6,0.40,0.45,-0.55
C7,1.95,0.13,0.44
C8,0.61,2.03,-1.53
C9,0.07,-0.98,-1.71
H10,0.39,-2.83,3.01
H11,-2.18,-1.12,0.15
H12,-0.81,1.27,1.46
H13,-1.83,1.31,0.03
H14,2.82,0.06,-0.21
H15,2.13,0.94,1.15
H16,1.87,-0.80,1.01
H17,0.74,2.89,-0.87
H18,1.48,1.97,-2.18
H19,-0.27,2.23,-2.15
H20,0.90,-1.11,-2.40
H21,-0.83,-0.82,-2.30
H22,-0.05,-1.91,-1.15

## Nc1ccc([C@@H]2NC(=O)[C@H]2C(F)(F)F)cc1

Bonds of each atom but hydrogen, with their lengths:
N1: C2 1.40, H17 1.00, H18 1.01
C2: N1 1.40, C3 1.39, C16 1.40
C3: C2 1.39, C4 1.39, H19 1.08
C4: C3 1.39, C5 1.40, H20 1.08
C5: C4 1.40, C6 1.50, C15 1.40
C6: C5 1.50, N7 1.46, C10 1.56, H21 1.09
N7: C6 1.46, C8 1.37, H22 1.00
C8: N7 1.37, O9 1.20, C10 1.54
O9: C8 1.20
C10: C6 1.56, C8 1.54, C11 1.50, H23 1.08
C11: C10 1.50, F12 1.35, F13 1.33, F14 1.34
F12: C11 1.35
F13: C11 1.33
F14: C11 1.34
C15: C5 1.40, C16 1.39, H24 1.08
C16: C2 1.40, C15 1.39, H25 1.08

Angles: N1–C2–C3 121°, N1–C2–C16 120°, C3–C2–C16 119°, C2–C3–C4 121°, C3–C4–C5 121°, C4–C5–C6 121°, C4–C5–C15 118°, C6–C5–C15 120°, C5–C6–N7 116°, C5–C6–C10 117°, N7–C6–C10 87°, C6–N7–C8 97°, N7–C8–O9 134°, N7–C8–C10 91°, O9–C8–C10 136°, C6–C10–C8 86°, C6–C10–C11 116°, C8–C10–C11 116°, C10–C11–F12 111°, C10–C11–F13 112°, C10–C11–F14 111°, F12–C11–F13 107°, F12–C11–F14 107°, F13–C11–F14 108°, C5–C15–C16 121°, C2–C16–C15 120°

atom,x (Å),y (Å),z (Å)
N1,-0.06,0.30,4.36
C2,0.09,0.32,2.97
C3,-0.84,0.96,2.16
C4,-0.72,0.93,0.78
C5,0.35,0.26,0.17
C6,0.47,0.18,-1.32
N7,0.00,1.34,-2.07
C8,-0.94,0.68,-2.81
O9,-1.70,1.02,-3.67
C10,-0.62,-0.64,-2.08
C11,-0.11,-1.76,-2.94
F12,0.84,-1.33,-3.79
F13,-1.08,-2.30,-3.67
F14,0.44,-2.73,-2.20
C15,1.28,-0.38,0.99
C16,1.16,-0.36,2.37
H17,0.79,0.15,4.87
H18,-0.60,1.07,4.73
H19,-1.67,1.48,2.61
H20,-1.45,1.44,0.17
H21,1.48,-0.13,-1.60
H22,0.32,2.29,-2.11
H23,-1.42,-1.01,-1.45
H24,2.11,-0.90,0.54
H25,1.89,-0.86,2.99

## O=C(F)CCC(=O)C1CC1

Bonds of each atom but hydrogen, with their lengths:
O1: C2 1.18
C2: O1 1.18, F3 1.35, C4 1.50
F3: C2 1.35
C4: C2 1.50, C5 1.51, H11 1.09, H12 1.09
C5: C4 1.51, C6 1.51, H13 1.10, H14 1.09
C6: C5 1.51, O7 1.21, C8 1.48
O7: C6 1.21
C8: C6 1.48, C9 1.52, C10 1.51, H15 1.08
C9: C8 1.52, C10 1.48, H16 1.08, H17 1.08
C10: C8 1.51, C9 1.48, H18 1.08, H19 1.08

Angles: O1–C2–F3 120°, O1–C2–C4 129°, F3–C2–C4 111°, C2–C4–C5 111°, C4–C5–C6 112°, C5–C6–O7 121°, C5–C6–C8 117°, O7–C6–C8 122°, C6–C8–C9 117°, C6–C8–C10 117°, C9–C8–C10 58°, C8–C9–C10 61°, C8–C10–C9 61°

atom,x (Å),y (Å),z (Å)
O1,0.58,1.16,-2.57
C2,1.61,0.68,-2.24
F3,2.49,0.26,-3.17
C4,2.17,0.51,-0.86
C5,1.12,0.78,0.19
C6,0.04,-0.28,0.20
O7,0.15,-1.29,-0.46
C8,-1.14,-0.02,1.05
C9,-1.83,-1.23,1.66
C10,-2.47,-0.52,0.53
H11,2.55,-0.51,-0.79
H12,3.02,1.19,-0.77
H13,1.57,0.79,1.19
H14,0.65,1.75,0.04
H15,-1.14,0.90,1.62
H16,-1.36,-2.18,1.44
H17,-2.24,-1.10,2.65
H18,-2.44,-0.99,-0.44
H19,-3.33,0.11,0.73